Bonds broken and formed, computed (gas phase, 298.15 K, bond dissociation enthalpies in kcal/mol, machine-learned potential, ±0.5 kcal/mol)

CC(C)(CBr)S(C)(=O)=O + CCl -> C + CC(CCl)(CBr)S(C)(=O)=O
Broken: H-C in CC(C)(CBr)S(C)(=O)=O 101.2, C-Cl in CCl 83.6
Formed: H-C in C 104.7, C-Cl in CC(CCl)(CBr)S(C)(=O)=O 81.8
ΔH = 184.8 - 186.5 = -1.7 kcal/mol

CC(C)(CC#N)C(F)(F)F + OO -> CC(C)(O)CC#N + OC(F)(F)F
Broken: C-C in CC(C)(CC#N)C(F)(F)F 98.2, O-O in OO 50.1
Formed: C-O in CC(C)(O)CC#N 97.4, C-O in OC(F)(F)F 114.6
ΔH = 148.3 - 212.0 = -63.7 kcal/mol